Computed enthalpies of homolysis (isolated molecules, 298.15 K, some bonds left out, from a machine-learned potential, ±2 kJ/mol):

C=CCC(=O)OCSC:

| bond | radicals formed | enthalpy of homolysis (kJ/mol) |
| --- | --- | --- |
| C-H | [CH]=CCC(=O)OCSC + hydrogen atom ([H]) | 465.9 |
| C-H | C=[C]CC(=O)OCSC + hydrogen atom ([H]) | 452.6 |
| C-O | C=CC[C]=O + CSC[O] | 405.9 |
| C-C | vinyl radical ([CH]=C) + [CH2]C(=O)OCSC | 403.2 |
| C-H | [CH2]SCOC(=O)CC=C + hydrogen atom ([H]) | 401.1 |
| C-H | C=CCC(=O)O[CH]SC + hydrogen atom ([H]) | 396.6 |
| C-H | C=C[CH]C(=O)OCSC + hydrogen atom ([H]) | 340.8 |
| C-O | C=CCC([O])=O + [CH2]SC | 339.6 |
| C-C | allyl radical ([CH2]C=C) + CSCO[C]=O | 327.4 |
| C-S | C=CCC(=O)OC[S] + methyl radical ([CH3]) | 307.6 |
| C-S | [CH2]OC(=O)CC=C + C[S] | 301.8 |

CCCC(N)CC(C)(C)C:

| bond | radicals formed | enthalpy of homolysis (kJ/mol) |
| --- | --- | --- |
| C-H | [CH2]C(C)(C)CC(N)CCC + hydrogen atom ([H]) | 425.5 |
| C-H | [CH2]CCC(N)CC(C)(C)C + hydrogen atom ([H]) | 423.3 |
| N-H | CCCC([NH])CC(C)(C)C + hydrogen atom ([H]) | 414.8 |
| C-H | CC[CH]C(N)CC(C)(C)C + hydrogen atom ([H]) | 414.6 |
| C-H | CCCC(N)[CH]C(C)(C)C + hydrogen atom ([H]) | 410.8 |
| C-H | C[CH]CC(N)CC(C)(C)C + hydrogen atom ([H]) | 410.2 |
| C-H | CCC[C](N)CC(C)(C)C + hydrogen atom ([H]) | 375.2 |
| C-C | methyl radical ([CH3]) + [CH2]CC(N)CC(C)(C)C | 371.8 |
| C-C | ethyl radical ([CH2]C) + [CH2]C(N)CC(C)(C)C | 369.3 |
| C-C | [CH2]C(N)CCC + tert-butyl radical (C[C](C)C) | 353.7 |
| C-C | CCCC(N)C[C](C)C + methyl radical ([CH3]) | 353.6 |
| C-N | CCC[CH]CC(C)(C)C + amino radical ([NH2]) | 349.0 |
| C-C | CCC[CH]N + [CH2]C(C)(C)C | 337.2 |
| C-C | [CH2]CC + CC(C)(C)C[CH]N | 334.4 |

CC(=O)c1cccc(S(=O)(=O)NCS)c1:

| bond | radicals formed | enthalpy of homolysis (kJ/mol) |
| --- | --- | --- |
| C-H | CC(=O)c1cc[c]c(S(=O)(=O)NCS)c1 + hydrogen atom ([H]) | 479.8 |
| C-H | CC(=O)c1[c]c(S(=O)(=O)NCS)ccc1 + hydrogen atom ([H]) | 475.5 |
| C-H | CC(=O)c1[c]ccc(S(=O)(=O)NCS)c1 + hydrogen atom ([H]) | 474.9 |
| C-H | CC(=O)c1c[c]cc(S(=O)(=O)NCS)c1 + hydrogen atom ([H]) | 474.3 |
| N-H | CC(=O)c1cccc(S(=O)(=O)[N]CS)c1 + hydrogen atom ([H]) | 429.7 |
| C-C | acetyl radical (C[C]=O) + O=S(=O)(NCS)c1c[c]ccc1 | 409.8 |
| C-H | [CH2]C(=O)c1cccc(S(=O)(=O)NCS)c1 + hydrogen atom ([H]) | 404.1 |
| C-H | CC(=O)c1cccc(S(=O)(=O)N[CH]S)c1 + hydrogen atom ([H]) | 387.5 |
| S-H | CC(=O)c1cccc(S(=O)(=O)NC[S])c1 + hydrogen atom ([H]) | 370.6 |
| C-C | methyl radical ([CH3]) + O=[C]c1cccc(S(=O)(=O)NCS)c1 | 360.5 |
| C-S | CC(=O)c1c[c]ccc1 + O=[S](=O)NCS | 358.8 |
| C-N | CC(=O)c1cccc(S([NH])(=O)=O)c1 + [CH2]S | 348.2 |
| N-S | CC(=O)c1cccc([S](=O)=O)c1 + [NH]CS | 307.4 |
| C-S | [CH2]NS(=O)(=O)c1cccc(C(C)=O)c1 + sulfanyl radical ([SH]) | 292.4 |

OB(O)OC(c1ccccn1)c1nnn[nH]1:

| bond | radicals formed | enthalpy of homolysis (kJ/mol) |
| --- | --- | --- |
| B-O | hydroxyl radical ([OH]) + O[B]OC(c1ccccn1)c1nnn[nH]1 | 626.6 |
| B-O | O[B]O + [O]C(c1ccccn1)c1nnn[nH]1 | 581.1 |
| O-H | [O]B(O)OC(c1ccccn1)c1nnn[nH]1 + hydrogen atom ([H]) | 510.5 |
| N-H | OB(O)OC(C1=NN=N[N]1)c1ccccn1 + hydrogen atom ([H]) | 481.4 |
| C-H | OB(O)OC(c1[c]cccn1)c1nnn[nH]1 + hydrogen atom ([H]) | 478.0 |
| C-H | OB(O)OC(c1cc[c]cn1)c1nnn[nH]1 + hydrogen atom ([H]) | 477.6 |
| C-H | OB(O)OC(c1c[c]ccn1)c1nnn[nH]1 + hydrogen atom ([H]) | 472.1 |
| C-H | OB(O)OC(c1ccc[c]n1)c1nnn[nH]1 + hydrogen atom ([H]) | 455.3 |
| C-C | OB(O)O[CH]c1ccccn1 + [c]1nnn[nH]1 | 427.3 |
| C-C | OB(O)O[CH]c1nnn[nH]1 + [c]1ccccn1 | 383.1 |
| C-O | [O]B(O)O + [CH](c1ccccn1)c1nnn[nH]1 | 315.5 |
| C-H | OB(O)O[C](c1ccccn1)c1nnn[nH]1 + hydrogen atom ([H]) | 312.7 |

FC(F)(F)c1cccc(Cc2ccccc2)n1:

| bond | radicals formed | enthalpy of homolysis (kJ/mol) |
| --- | --- | --- |
| C-F | fluorine atom ([F]) + F[C](F)c1cccc(Cc2ccccc2)n1 | 498.4 |
| C-H | FC(F)(F)c1[c]ccc(Cc2ccccc2)n1 + hydrogen atom ([H]) | 480.2 |
| C-H | FC(F)(F)c1cc[c]c(Cc2ccccc2)n1 + hydrogen atom ([H]) | 474.9 |
| C-H | FC(F)(F)c1cccc(Cc2cc[c]cc2)n1 + hydrogen atom ([H]) | 472.4 |
| C-H | FC(F)(F)c1c[c]cc(Cc2ccccc2)n1 + hydrogen atom ([H]) | 471.1 |
| C-H | FC(F)(F)c1cccc(Cc2c[c]ccc2)n1 + hydrogen atom ([H]) | 470.9 |
| C-H | FC(F)(F)c1cccc(Cc2[c]cccc2)n1 + hydrogen atom ([H]) | 470.4 |
| C-C | F[C](F)F + [c]1cccc(Cc2ccccc2)n1 | 437.9 |
| C-C | [CH2]c1cccc(C(F)(F)F)n1 + phenyl radical ([c]1ccccc1) | 386.8 |
| C-C | FC(F)(F)c1ccc[c]n1 + benzyl radical ([CH2]c1ccccc1) | 371.1 |
| C-H | FC(F)(F)c1cccc([CH]c2ccccc2)n1 + hydrogen atom ([H]) | 342.8 |

C=C(C)COC(C)=N:

| bond | radicals formed | enthalpy of homolysis (kJ/mol) |
| --- | --- | --- |
| C-H | [CH]=C(C)COC(C)=N + hydrogen atom ([H]) | 470.2 |
| C-C | C=[C]COC(C)=N + methyl radical ([CH3]) | 423.2 |
| N-H | C=C(C)COC(C)=[N] + hydrogen atom ([H]) | 410.5 |
| C-O | C=C(C)C[O] + C[C]=N | 409.4 |
| C-C | C=[C]C + [CH2]OC(C)=N | 407.9 |
| C-H | [CH2]C(=N)OCC(=C)C + hydrogen atom ([H]) | 402.7 |
| C-C | C=C(C)CO[C]=N + methyl radical ([CH3]) | 397.1 |
| C-H | [CH2]C(=C)COC(C)=N + hydrogen atom ([H]) | 373.8 |
| C-O | [CH2]C(=C)C + CC(=N)[O] | 277.8 |

C#Cc1c[nH]c2cc(C#N)ccc12:

| bond | radicals formed | enthalpy of homolysis (kJ/mol) |
| --- | --- | --- |
| C-C | [C]#C + N#Cc1ccc2[c]c[nH]c2c1 | 619.9 |
| C-C | C#Cc1c[nH]c2c[c]ccc12 + [C]#N | 564.1 |
| C-H | [C]#Cc1c[nH]c2cc(C#N)ccc12 + hydrogen atom ([H]) | 529.8 |
| C-H | C#Cc1[c][nH]c2cc(C#N)ccc12 + hydrogen atom ([H]) | 504.1 |
| C-H | C#Cc1c[nH]c2[c]c(C#N)ccc12 + hydrogen atom ([H]) | 483.0 |
| C-H | C#Cc1c[nH]c2cc(C#N)[c]cc12 + hydrogen atom ([H]) | 480.7 |
| C-H | C#Cc1c[nH]c2cc(C#N)c[c]c12 + hydrogen atom ([H]) | 480.0 |
| N-H | C#CC1=C[N]c2cc(C#N)ccc21 + hydrogen atom ([H]) | 377.0 |

CC(C)c1nc(Nc2nnoc2Cl)cc2ccnnc12:

| bond | radicals formed | enthalpy of homolysis (kJ/mol) |
| --- | --- | --- |
| C-H | CC(C)c1nc(Nc2nnoc2Cl)[c]c2ccnnc12 + hydrogen atom ([H]) | 475.7 |
| C-H | CC(C)c1nc(Nc2nnoc2Cl)cc2[c]cnnc12 + hydrogen atom ([H]) | 467.6 |
| C-H | CC(C)c1nc(Nc2nnoc2Cl)cc2c[c]nnc12 + hydrogen atom ([H]) | 461.8 |
| C-H | [CH2]C(C)c1nc(Nc2nnoc2Cl)cc2ccnnc12 + hydrogen atom ([H]) | 427.1 |
| C-C | isopropyl radical (C[CH]C) + Clc1onnc1Nc1cc2ccnnc2[c]n1 | 419.4 |
| C-N | CC(C)c1nc([NH])cc2ccnnc12 + Clc1[c]nno1 | 417.6 |
| N-H | CC(C)c1nc([N]c2nnoc2Cl)cc2ccnnc12 + hydrogen atom ([H]) | 365.3 |
| C-H | C[C](C)c1nc(Nc2nnoc2Cl)cc2ccnnc12 + hydrogen atom ([H]) | 362.8 |
| C-C | methyl radical ([CH3]) + C[CH]c1nc(Nc2nnoc2Cl)cc2ccnnc12 | 313.1 |